Geometry (computed, isolated molecules, Å, at the energy minimum):

20
C5H11NO2S
O -0.030 0.327 -2.163
H -2.309 -1.806 0.973
N 0.150 -0.718 0.898
C -1.128 -0.018 0.750
H -0.209 -1.857 -0.920
C -2.202 -0.830 1.447
H 1.239 2.837 -1.655
H 2.241 -0.483 0.419
S 1.204 0.533 -1.460
H 0.894 -2.663 0.319
H -1.947 -0.985 2.493
H 0.263 2.324 -0.249
H -3.162 -0.320 1.390
C 0.458 -1.755 -0.071
H 2.057 2.302 -0.162
H -1.022 0.953 1.237
O 2.457 0.343 -2.129
H -1.393 0.147 -0.296
C 1.187 2.169 -0.798
C 1.253 -0.500 -0.023
SMILES: CC[N@@]1C[C@H]1S(C)(=O)=O

37
C14H13BClNO7
H 3.523 -2.919 1.791
B -0.534 -1.460 2.654
C -0.923 3.376 -2.071
O 3.421 -2.310 -0.115
C 1.038 0.398 0.051
C 1.804 -1.575 1.467
O 2.503 -1.367 -0.745
H -2.041 -1.049 1.522
H -2.741 6.045 -2.883
O 0.248 2.788 -1.652
O -1.788 -1.002 2.449
C 2.142 -0.573 0.370
C 2.733 -2.745 1.063
H -0.227 -4.263 1.638
C -1.182 4.716 -2.274
H 1.497 -4.002 -0.148
C -3.427 4.011 -2.919
C -0.072 1.475 -1.631
H 2.329 -4.893 1.134
H -3.870 1.893 -2.871
C -3.137 2.669 -2.708
O 0.383 0.949 0.884
C -1.854 2.362 -2.274
H -0.437 5.479 -2.106
Cl -0.487 -2.057 -0.055
C 0.372 -2.156 1.543
C 1.827 -3.960 0.889
H -4.413 4.294 -3.255
N -1.254 1.131 -1.975
O 0.020 -1.397 3.896
H 2.053 -1.176 2.448
O 0.936 0.645 -1.288
H -0.568 -0.976 4.528
C 0.651 -3.644 1.809
H 0.947 -3.747 2.856
H 3.003 0.028 0.682
C -2.471 5.014 -2.706
SMILES: O=C(Oc1nc2ccccc2o1)[C@@H]1OO[C@@H]2CC[C@@](Cl)(B(O)O)[C@@H]21

22
C6H10N2O4
N -0.054 0.744 -0.665
H 0.769 -1.688 -0.134
H -2.988 -0.311 0.411
O -1.612 -0.706 1.870
C -0.261 -1.585 0.194
H 1.666 2.558 -1.086
H -1.432 -0.608 -1.348
C 1.684 1.877 -1.933
C -0.418 -1.350 1.686
H 2.682 1.459 -2.041
H -0.349 -2.230 2.318
C -1.983 0.009 0.676
C 0.702 0.742 -1.799
N 0.750 -0.473 2.169
C -0.959 -0.354 -0.403
H -1.985 1.075 0.890
H -0.805 -2.493 -0.061
H 1.453 2.426 -2.843
H 0.199 1.350 0.097
O 1.782 -1.062 2.433
O 0.583 0.736 2.223
O 0.573 -0.117 -2.654
SMILES: CC(=O)N[C@@H]1CO[C@H]([N+](=O)[O-])C1

25
C10H12O2Si
H -0.771 0.066 -0.966
Si -0.681 -3.698 -2.102
H 1.724 3.589 3.305
C -0.155 -0.050 1.171
H -1.356 -4.385 -3.217
H 2.189 3.396 -0.948
H -2.760 -0.836 -2.022
O -2.163 -1.501 -2.376
C 1.080 1.793 -0.053
H 0.463 1.446 3.253
C -1.247 -1.805 -0.136
C 2.032 3.630 1.180
H -0.314 -4.677 -1.061
O -0.282 -0.655 2.222
C 0.838 1.894 2.344
H -2.769 -2.966 -1.024
H -1.187 -2.415 0.760
H 2.591 4.555 1.199
C 1.546 3.085 2.366
H 0.920 1.292 -0.997
H 0.518 -2.989 -2.578
C -0.746 -0.565 -0.089
C -1.866 -2.426 -1.336
C 1.803 2.981 -0.027
C 0.594 1.241 1.133
SMILES: O=C(/C=C/[C@@H](O)[SiH3])c1ccccc1

25
C10H12O2Si
H -3.275 3.244 -1.130
C -0.139 0.114 0.178
H 0.824 -4.544 1.561
C -0.623 1.162 -0.766
C -2.323 2.776 -1.336
C 0.120 1.559 -1.878
C 1.588 -1.722 0.397
C -0.354 2.566 -2.711
H 2.177 -2.430 -0.178
Si 0.593 -3.359 2.415
H 0.916 -3.690 3.813
O -0.614 0.057 1.308
O 1.503 -0.793 2.695
H -0.812 -2.929 2.297
H 0.637 -0.428 2.452
C 1.718 -1.916 1.865
H 0.936 -0.920 -1.401
C -1.844 1.784 -0.495
C -1.578 3.169 -2.445
C 0.849 -0.858 -0.325
H -2.400 1.472 0.377
H -1.951 3.944 -3.100
H 2.744 -2.239 2.058
H 1.078 1.104 -2.085
H 0.230 2.878 -3.565
SMILES: O=C(/C=C\[C@@H](O)[SiH3])c1ccccc1

18
C5H8N2O3
N 0.814 1.098 1.361
C -1.190 -0.150 1.265
H 2.416 2.035 1.369
O 0.724 -1.182 -2.648
H -1.284 -1.229 -1.932
C -0.543 -0.570 -2.366
C 0.644 -0.247 -1.579
O 2.107 1.269 0.878
H 1.882 -0.964 0.009
N -1.661 0.684 2.214
H -0.888 0.121 -3.123
O -1.841 -1.048 0.763
H 0.307 -1.779 -0.152
C 0.823 -0.823 -0.197
H 1.154 0.691 -1.768
H -2.612 0.581 2.511
C 0.233 0.088 0.831
H -1.083 1.424 2.565
SMILES: NC(=O)/C(C[C@@H]1CO1)=N/O